# Conformers, computed (isolated molecules, atoms numbered as in the SMILES, hydrogens last, ±0.4 kJ/mol)

## O=C(CC(F)F)C(=O)CC1CCC1

conformer: shape | relative energy (kJ/mol)
1: O1-C2-C3-C4 127°; C2-C3-C4-F5 -165°; O1-C2-C7-O8 165°; C2-C7-C9-C10 -74°; C7-C9-C10-C11 -169° | 0.00
2: O1-C2-C3-C4 -14°; C2-C3-C4-F5 172°; O1-C2-C7-O8 -174°; C2-C7-C9-C10 174°; C7-C9-C10-C11 -173° | 0.20
3: O1-C2-C3-C4 20°; C2-C3-C4-F5 -173°; O1-C2-C7-O8 170°; C2-C7-C9-C10 -74°; C7-C9-C10-C11 -64° | 0.85
4: O1-C2-C3-C4 125°; C2-C3-C4-F5 -50°; O1-C2-C7-O8 168°; C2-C7-C9-C10 -176°; C7-C9-C10-C11 68° | 1.07
5: O1-C2-C3-C4 122°; C2-C3-C4-F5 -51°; O1-C2-C7-O8 172°; C2-C7-C9-C10 175°; C7-C9-C10-C11 -174° | 1.10

## O=C(CC1CCC1)C(=O)CC1CC1

1: O1-C2-C3-C4 -2°; C2-C3-C4-C5 -71°; O1-C2-C8-O9 166°; C2-C8-C10-C11 -84°; C8-C10-C11-C12 155° | 0.00
2: O1-C2-C3-C4 4°; C2-C3-C4-C5 174°; O1-C2-C8-O9 172°; C2-C8-C10-C11 -71°; C8-C10-C11-C12 -75° | 0.51
3: O1-C2-C3-C4 2°; C2-C3-C4-C5 175°; O1-C2-C8-O9 -174°; C2-C8-C10-C11 70°; C8-C10-C11-C12 144° | 0.66
4: O1-C2-C3-C4 -4°; C2-C3-C4-C5 -175°; O1-C2-C8-O9 -179°; C2-C8-C10-C11 -174°; C8-C10-C11-C12 87° | 0.91
5: O1-C2-C3-C4 102°; C2-C3-C4-C5 -64°; O1-C2-C8-O9 171°; C2-C8-C10-C11 -174°; C8-C10-C11-C12 156° | 1.94

## O=C(CC1CCC1)C(=O)C[N+](=O)[O-]

1: O1-C2-C3-C4 101°; C2-C3-C4-C5 -67°; O1-C2-C8-O9 157°; C2-C8-C10-N11 -60°; C8-C10-N11-O12 -22° | 0.00
2: O1-C2-C3-C4 -7°; C2-C3-C4-C5 -67°; O1-C2-C8-O9 -153°; C2-C8-C10-N11 56°; C8-C10-N11-O12 -161° | 1.42
3: O1-C2-C3-C4 3°; C2-C3-C4-C5 70°; O1-C2-C8-O9 -155°; C2-C8-C10-N11 59°; C8-C10-N11-O12 -162° | 1.58
4: O1-C2-C3-C4 3°; C2-C3-C4-C5 174°; O1-C2-C8-O9 179°; C2-C8-C10-N11 -179°; C8-C10-N11-O12 87° | 2.87
5: O1-C2-C3-C4 -103°; C2-C3-C4-C5 167°; O1-C2-C8-O9 -175°; C2-C8-C10-N11 178°; C8-C10-N11-O12 90° | 3.46

## O=C(C[C@@H]1CO1)C(=O)CC(F)(F)F

1: O1-C2-C3-C4 -95°; C2-C3-C4-C5 47°; O1-C2-C7-O8 -155°; C2-C7-C9-C10 -175°; C7-C9-C10-F11 -62° | 0.00
2: O1-C2-C3-C4 -100°; C2-C3-C4-C5 42°; O1-C2-C7-O8 -157°; C2-C7-C9-C10 82°; C7-C9-C10-F11 178° | 1.97
3: O1-C2-C3-C4 15°; C2-C3-C4-C5 148°; O1-C2-C7-O8 176°; C2-C7-C9-C10 -179°; C7-C9-C10-F11 -61° | 3.86
4: O1-C2-C3-C4 0°; C2-C3-C4-C5 -93°; O1-C2-C7-O8 -179°; C2-C7-C9-C10 -179°; C7-C9-C10-F11 61° | 4.64

## O=C(CCCO)C(=O)CB(O)O

1: O1-C2-C3-C4 83°; C2-C3-C4-C5 61°; C3-C4-C5-O6 -62°; C4-C5-O6-H19 -68°; O1-C2-C7-O8 159°; hydrogen bond O12-H···O8 2.05 Å | 0.00
2: O1-C2-C3-C4 -81°; C2-C3-C4-C5 -60°; C3-C4-C5-O6 63°; C4-C5-O6-H19 68°; O1-C2-C7-O8 -161°; hydrogen bond O11-H···O1 1.89 Å | 0.92
3: O1-C2-C3-C4 -79°; C2-C3-C4-C5 -61°; C3-C4-C5-O6 62°; C4-C5-O6-H19 68°; O1-C2-C7-O8 -161°; hydrogen bond O11-H···O1 1.92 Å | 10.16

## O=C(CCCO)C(=O)COc1ccccc1

1: O1-C2-C3-C4 124°; C2-C3-C4-C5 -57°; C3-C4-C5-O6 67°; C4-C5-O6-H23 -161°; O1-C2-C7-O8 156° | 0.00
2: O1-C2-C3-C4 -21°; C2-C3-C4-C5 -70°; C3-C4-C5-O6 -62°; C4-C5-O6-H23 140°; O1-C2-C7-O8 -135° | 2.53
3: O1-C2-C3-C4 90°; C2-C3-C4-C5 61°; C3-C4-C5-O6 -69°; C4-C5-O6-H23 170°; O1-C2-C7-O8 162° | 3.95
4: O1-C2-C3-C4 83°; C2-C3-C4-C5 65°; C3-C4-C5-O6 60°; C4-C5-O6-H23 -82°; O1-C2-C7-O8 -173°; hydrogen bond O6-H···O8 2.05 Å | 5.83
5: O1-C2-C3-C4 -20°; C2-C3-C4-C5 -79°; C3-C4-C5-O6 52°; C4-C5-O6-H23 55°; O1-C2-C7-O8 -173° | 9.25